Calculated positions (Å) and forces (meV/Å, ±9), distorted molecules. Atoms in the order of the SMILES, hydrogens last

CCSSCc1cccs1:

Energy above the relaxed shape: 2389 meV

atom	x (Å)	y (Å)	z (Å)	Fx (meV/Å)	Fy (meV/Å)	Fz (meV/Å)
C1	0.106	2.773	0.131	1474	3385	1327
C2	-0.571	1.677	-0.522	-2879	300	1151
S3	-0.031	1.068	-2.043	-1242	553	-1671
S4	1.761	0.489	-1.630	1949	111	223
C5	1.464	-1.190	-1.232	2024	-3057	-2978
C6	0.612	-1.681	-0.257	-2936	2442	6413
C7	-0.752	-1.788	-0.231	232	-1396	2826
C8	-1.439	-1.899	1.103	72	1154	-1088
C9	-0.605	-1.430	2.068	2225	-822	1627
S10	1.088	-1.167	1.525	-1929	-892	-1332
H11	1.141	2.439	0.328	-269	604	99
H12	0.106	3.680	-0.526	342	-572	576
H13	-0.366	3.126	1.148	725	-1039	-1930
H14	-1.598	2.008	-0.707	-172	-316	-181
H15	-0.619	0.974	0.264	-330	-1767	304
H16	1.178	-1.818	-2.097	42	838	-539
H17	2.389	-1.684	-0.997	1291	416	-65
H18	-1.169	-2.114	-1.103	-1637	-422	-2245
H19	-2.521	-2.114	1.353	1504	91	-829
H20	-0.656	-1.527	3.198	-487	388	-1688

CC(C)(C)[C@H](F)CC=O:

Energy above the relaxed shape: 1419 meV

atom	x (Å)	y (Å)	z (Å)	Fx (meV/Å)	Fy (meV/Å)	Fz (meV/Å)
C1	1.865	1.059	-0.224	-27	39	-4
C2	0.771	0.100	0.242	-14	-43	34
C3	0.502	0.315	1.729	-17	14	-4
C4	1.228	-1.336	-0.007	-29	-1	-18
C5	-0.482	0.375	-0.590	8	170	-87
F6	-0.860	1.712	-0.421	24	-49	-2
C7	-1.702	-0.464	-0.275	-803	77	3
C8	-2.856	-0.104	-1.174	-7111	248	2354
O9	-4.234	-0.050	-0.740	8549	-341	-2686
H10	2.784	0.874	0.333	-8	-2	4
H11	2.079	0.920	-1.284	6	1	-14
H12	1.571	2.096	-0.068	11	-26	-2
H13	1.430	0.200	2.289	5	-2	1
H14	-0.211	-0.409	2.121	1	1	4
H15	0.116	1.316	1.915	3	-10	-2
H16	0.525	-2.064	0.396	4	-5	5
H17	1.354	-1.533	-1.073	4	-1	-3
H18	2.190	-1.503	0.477	12	-4	13
H19	-0.226	0.267	-1.649	11	-2	-8
H20	-2.015	-0.356	0.761	21	-21	30
H21	-1.470	-1.516	-0.460	-10	-34	-2
H22	-2.590	0.107	-2.226	-641	-11	380

CN(Cc1ccco1)C(=O)CCC#N:

Energy above the relaxed shape: 420 meV

atom	x (Å)	y (Å)	z (Å)	Fx (meV/Å)	Fy (meV/Å)	Fz (meV/Å)
C1	-0.835	0.355	1.799	14	39	68
N2	-0.998	0.352	0.356	440	263	-768
C3	-1.706	-0.785	-0.222	-115	-109	-63
C4	-0.875	-2.016	-0.279	39	18	-21
C5	-0.077	-2.551	-1.238	-8	2	5
C6	0.512	-3.723	-0.665	-39	23	41
C7	0.029	-3.806	0.598	7	15	-36
O8	-0.818	-2.773	0.857	-8	-7	26
C9	-0.240	1.102	-0.489	-277	-920	-4649
O10	-0.247	0.909	-1.820	-6	808	5895
C11	0.614	2.192	0.133	-81	-135	-423
C12	1.331	2.979	-0.960	31	44	-15
C13	2.171	4.026	-0.380	-37	-49	-16
N14	2.827	4.843	0.108	39	52	32
H15	-0.083	-0.368	2.123	-16	12	-46
H16	-1.785	0.086	2.256	5	-2	-30
H17	-0.557	1.342	2.153	4	8	-4
H18	-2.004	-0.511	-1.229	36	30	-6
H19	-2.596	-0.968	0.380	10	8	16
H20	0.074	-2.144	-2.222	-2	18	-3
H21	1.195	-4.409	-1.130	14	-13	-11
H22	0.173	-4.506	1.399	3	-11	13
H23	-0.005	2.862	0.731	-44	-12	-8
H24	1.342	1.747	0.812	5	-45	-1
H25	1.947	2.315	-1.561	-13	-11	-1
H26	0.609	3.434	-1.635	-2	-22	6

CS(=O)(=O)COCOCB(O)O:

Energy above the relaxed shape: 1547 meV

atom	x (Å)	y (Å)	z (Å)	Fx (meV/Å)	Fy (meV/Å)	Fz (meV/Å)
C1	-0.388	2.383	2.891	1182	2179	560
S2	-1.482	1.650	1.811	-2415	-3188	2200
O3	-1.680	2.518	0.740	-466	2078	-2416
O4	-2.636	1.153	2.570	1595	590	-1000
C5	-0.645	0.193	1.190	4242	629	3918
O6	0.676	0.562	0.590	-3987	-212	-1370
C7	0.354	0.802	-0.848	1682	-507	293
O8	0.189	-0.413	-1.551	-2367	1751	770
C9	1.234	-1.338	-1.524	1728	2627	2006
B10	0.741	-2.484	-2.284	1829	-5498	-1722
O11	-0.409	-2.653	-2.889	-3592	2823	-43
O12	1.577	-3.605	-2.389	18	-578	-514
H13	-0.168	1.757	3.755	-4	119	-183
H14	0.514	2.665	2.294	-556	-416	672
H15	-0.878	3.367	3.202	493	-1437	-305
H16	-0.358	-0.395	2.154	-677	797	-1727
H17	-1.285	-0.364	0.602	-1191	-1002	-1488
H18	1.326	1.164	-1.160	-30	824	-313
H19	-0.518	1.518	-1.045	1225	-1353	545
H20	2.109	-0.853	-2.012	-56	-554	524
H21	1.463	-1.642	-0.473	200	335	-760
H22	-0.956	-1.820	-2.676	935	-1855	-752
H23	1.269	-4.377	-2.946	211	1848	1106